Computed tautomeric equilibria (isolated molecules, 298.15 K, machine-learned potential, ±3 kJ/mol):

| tautomer A | tautomer B | ΔH (A to B) (kJ/mol) | ΔG (A to B) (kJ/mol) |
| --- | --- | --- | --- |
| C=C(O)c1cc(C=O)no1 | CC(=O)c1cc(C=O)no1 | -41 | -43 |
| C=CCN=C(O)NCS | C=CCNC(=O)NCS | -65 | -68 |
| C=CCNC(O)=NCS | C=CCNC(=O)NCS | -66 | -66 |
| C=CC(Cc1ccccc1)OC(=C)O | C=CC(Cc1ccccc1)OC(C)=O | -111 | -113 |
| C=C(O)c1cc(-c2ccccc2)cc(F)n1 | CC(=O)c1cc(-c2ccccc2)cc(F)n1 | -36 | -39 |
| FC(F)(F)c1ccc2[nH]c(C3CC3)nc2c1 | FC(F)(F)c1ccc2nc(C3CC3)[nH]c2c1 | 0 | 0 |
| NCc1cccc(CC=C(O)O)c1 | NCc1cccc(CCC(=O)O)c1 | -106 | -105 |
| N=C1C=CC(=C2C=C(O)C=CO2)C=C1 | Nc1ccc(-c2cc(=O)cco2)cc1 | -129 | -129 |
| N=C1C=CC(c2cc(=O)cco2)C=C1 | Nc1ccc(-c2cc(=O)cco2)cc1 | -123 | -123 |
| N=C1C=CC(c2cc(=O)cco2)=CC1 | Nc1ccc(-c2cc(=O)cco2)cc1 | -116 | -115 |
| N=C1C=CC(=C2CC(=O)C=CO2)C=C1 | Nc1ccc(-c2cc(=O)cco2)cc1 | -127 | -125 |